Bonds broken and formed, calculated (isolated molecules, 298.15 K, bond dissociation enthalpies in kJ/mol, ±2 kJ/mol)

CC(CN)CC(=O)O + S (hydrogen sulfide) -> NCC(S)CC(=O)O + C (methane)
Broken: C-C in CC(CN)CC(=O)O 369.7, S-H in S (hydrogen sulfide) 380.5
Formed: C-S in NCC(S)CC(=O)O 309.6, C-H in C (methane) 438.0
ΔH = 750.2 - 747.6 = 2.6 kJ/mol